# Bridge cut from magnesium oxide, Mg17O17, heated, 1.5 ps at each temperature, calculated

| temperature (K) | bonds left from before heating | pieces | outcome |
| --- | --- | --- | --- |
| 300 | 98% | 1 | bends but holds |
| 700 | 96% | 1 | bends but holds |
| 1100 | 96% | 1 | folds up |
| 1600 | 86% | 1 | bends but holds |
| 2200 | 78% | 1 | rearranges |

Relaxed (Å):
Mg -8.79 2.21 1.40
O -7.97 1.99 3.02
Mg -6.77 1.67 4.43
O -6.42 1.51 6.23
O -7.44 1.95 0.22
Mg -6.37 1.69 1.74
O -5.22 1.37 3.20
Mg -4.72 1.08 6.53
Mg -3.51 0.89 3.74
O -3.15 0.70 5.67
O -0.48 0.28 -0.08
Mg -0.67 0.43 1.74
O -1.74 0.38 3.30
Mg -1.42 0.13 5.18
O 3.13 -0.15 0.06
Mg 1.27 -0.23 0.09
O 1.18 -0.22 2.21
Mg 0.85 -1.23 3.77
O 0.13 -0.81 5.55
O 2.22 -2.29 4.48
Mg 1.70 -1.64 6.21
Mg 3.97 -1.69 4.71
O 3.44 -1.41 6.86
O 6.35 0.85 0.34
Mg 5.70 0.95 2.36
O 4.70 -0.56 3.28
Mg 5.18 -1.83 7.07
Mg 4.48 1.13 0.03
O 4.13 1.80 1.80
Mg 3.12 0.16 2.08
Mg 7.83 0.15 1.07
O 7.50 0.04 2.87
Mg 6.46 -1.11 3.91
O 5.90 -2.06 5.42

* * *

# Fish cut from copper, Cu44

Root-mean-square spreads of the atoms along three axes (Å): as cut 5.5 × 1.9 × 1.3, relaxed 3.6 × 1.9 × 1.5

Energy released: 14.4 eV, error not measured

* * *

# Snake cut from table salt, Na16Cl16

Root-mean-square spreads of the atoms along three axes (Å): as cut 7.4 × 2.6 × 1.3, relaxed 5.0 × 2.1 × 1.6

Energy released: 15.1 eV, ±2%